**Electron affinities of radicals (computed, isolated molecules, 298.15 K, machine-learned potential, ±2 kJ/mol)**

| radical | anion | electron affinity (kJ/mol) |
| --- | --- | --- |
| COC(=O)[CH]OCCc1ccccc1 | COC(=O)[CH-]OCCc1ccccc1 | 137 |
| COC(=O)[CH]OCN | COC(=O)[CH-]OCN | 138 |
| COC(=O)[CH]OCS | COC(=O)[CH-]OCS | 161 |
| COC(=O)[CH]OCCO | COC(=O)[CH-]OCCO | 174 |
| COC(=O)[CH]OCCl | COC(=O)[CH-]OCCl | 177 |
| COC(=O)[CH]OCNC(C)=O | COC(=O)[CH-]OCNC(C)=O | 182 |
| [CH2]C(=O)NCOCC(=O)OC | [CH2-]C(=O)NCOCC(=O)OC | 184 |
| COC(=O)COCC[O] | COC(=O)COCC[O-] | 217 |
| COC(=O)COC[S] | COC(=O)COC[S-] | 230 |
| COC(=O)COC[N]C(C)=O | COC(=O)COC[N-]C(C)=O | 291 |